# Computed conformers (isolated molecules, atoms numbered as in the SMILES, hydrogens last, ±0.004 eV)

## CN(C)[C@@H]1CC[C@](O)(CCO)[C@@H](CN)C1

| conformer | shape | energy above the lowest (eV) |
| --- | --- | --- |
| 1 | C1-N2-C4-C5 -56°; C6-C7-O8-H27 104°; C6-C7-C9-C10 70°; C7-C9-C10-O11 72°; C9-C10-O11-H32 -47°; N2 on C4 equatorial; O8 on C7 equatorial; C9 on C7 axial; C13 on C12 axial; hydrogen bond O8-H···N14 1.82 Å; hydrogen bond O11-H···O8 1.91 Å | 0.000 |
| 2 | C1-N2-C4-C5 -56°; C6-C7-O8-H27 -164°; C6-C7-C9-C10 -172°; C7-C9-C10-O11 -55°; C9-C10-O11-H32 177°; N2 on C4 equatorial; O8 on C7 equatorial; C9 on C7 axial; C13 on C12 axial; hydrogen bond O8-H···O11 1.96 Å | 0.178 |
| 3 | C1-N2-C4-C5 54°; C6-C7-O8-H27 40°; C6-C7-C9-C10 60°; C7-C9-C10-O11 71°; C9-C10-O11-H32 -42°; N2 on C4 equatorial; O8 on C7 equatorial; C9 on C7 axial; C13 on C12 axial; hydrogen bond O11-H···O8 1.96 Å | 0.236 |
| 4 | C1-N2-C4-C5 -177°; C6-C7-O8-H27 133°; C6-C7-C9-C10 96°; C7-C9-C10-O11 -51°; C9-C10-O11-H32 70°; hydrogen bond O8-H···N14 1.84 Å; hydrogen bond O11-H···O8 2.09 Å | 0.242 |
| 5 | C1-N2-C4-C5 -57°; C6-C7-O8-H27 57°; C6-C7-C9-C10 54°; C7-C9-C10-O11 169°; C9-C10-O11-H32 61°; N2 on C4 equatorial; O8 on C7 equatorial; C9 on C7 axial; C13 on C12 axial; hydrogen bond O8-H···N14 2.19 Å | 0.298 |

## c1cc(NC[C@@]23CCCC[C@H]2CCNC3)c2sncc2c1

| conformer | shape | energy above the lowest (eV) |
| --- | --- | --- |
| 1 | C2-C3-N4-C5 23°; C3-N4-C5-C6 121°; N4-C5-C6-C7 173°; C5 on C6 axial; C15 on C6 equatorial; C12 on C11 equatorial; C5 on C6 axial; C7 on C6 equatorial; C10 on C11 equatorial; hydrogen bond N4-H···N14 1.96 Å | 0.000 |
| 2 | C2-C3-N4-C5 145°; C3-N4-C5-C6 -172°; N4-C5-C6-C7 179°; C5 on C6 axial; C15 on C6 equatorial; C12 on C11 equatorial; C5 on C6 axial; C7 on C6 equatorial; C10 on C11 equatorial; hydrogen bond N4-H···N14 2.02 Å | 0.064 |
| 3 | C2-C3-N4-C5 -13°; C3-N4-C5-C6 -178°; N4-C5-C6-C7 -180°; hydrogen bond N4-H···N14 2.01 Å | 0.180 |
| 4 | C2-C3-N4-C5 -13°; C3-N4-C5-C6 179°; N4-C5-C6-C7 -67°; C5 on C6 axial; C15 on C6 equatorial; C12 on C11 equatorial; C5 on C6 axial; C7 on C6 equatorial; C10 on C11 equatorial | 0.222 |
| 5 | C2-C3-N4-C5 -17°; C3-N4-C5-C6 112°; N4-C5-C6-C7 55° | 0.273 |

## c1cc2cnnnc2c2c1CCCC2

| conformer | shape | energy above the lowest (eV) |
| --- | --- | --- |
| 1 | differs in other angles | 0.000 |
| 2 | differs in other angles | 0.133 |

## O=[N+]([O-])[C@@H]1CCCCC[C@@H]1CCO

| conformer | shape | energy above the lowest (eV) |
| --- | --- | --- |
| 1 | O1-N2-C4-C5 -114°; C9-C10-C11-C12 173°; C10-C11-C12-O13 -54°; C11-C12-O13-H30 -179° | 0.000 |
| 2 | O1-N2-C4-C5 62°; C9-C10-C11-C12 74°; C10-C11-C12-O13 62°; C11-C12-O13-H30 69° | 0.025 |
| 3 | O1-N2-C4-C5 23°; C9-C10-C11-C12 55°; C10-C11-C12-O13 55°; C11-C12-O13-H30 63° | 0.047 |
| 4 | O1-N2-C4-C5 29°; C9-C10-C11-C12 172°; C10-C11-C12-O13 67°; C11-C12-O13-H30 37°; hydrogen bond O13-H···O3 2.11 Å | 0.057 |
| 5 | O1-N2-C4-C5 60°; C9-C10-C11-C12 74°; C10-C11-C12-O13 -176°; C11-C12-O13-H30 -58° | 0.080 |

## O=[N+]([O-])[C@@H]1CCCCC[C@H]1CCO

| conformer | shape | energy above the lowest (eV) |
| --- | --- | --- |
| 1 | O1-N2-C4-C5 -111°; C9-C10-C11-C12 -177°; C10-C11-C12-O13 55°; C11-C12-O13-H30 -159° | 0.000 |
| 2 | O1-N2-C4-C5 -117°; C9-C10-C11-C12 77°; C10-C11-C12-O13 -54°; C11-C12-O13-H30 -178° | 0.003 |
| 3 | O1-N2-C4-C5 59°; C9-C10-C11-C12 -173°; C10-C11-C12-O13 -82°; C11-C12-O13-H30 95°; hydrogen bond O13-H···O3 1.96 Å | 0.004 |
| 4 | O1-N2-C4-C5 -100°; C9-C10-C11-C12 50°; C10-C11-C12-O13 64°; C11-C12-O13-H30 169° | 0.021 |
| 5 | O1-N2-C4-C5 -121°; C9-C10-C11-C12 61°; C10-C11-C12-O13 -172°; C11-C12-O13-H30 -66° | 0.022 |

## C[S@@](=O)CC(O)(O)S

| conformer | shape | energy above the lowest (eV) |
| --- | --- | --- |
| 1 | C1-S2-C4-C5 -164°; S2-C4-C5-O6 66°; C4-C5-O6-H14 -42°; C4-C5-O7-H15 173°; C4-C5-S8-H16 72°; hydrogen bond O6-H···O3 1.82 Å | 0.000 |
| 2 | C1-S2-C4-C5 -76°; S2-C4-C5-O6 -55°; C4-C5-O6-H14 43°; C4-C5-O7-H15 -176°; C4-C5-S8-H16 -71°; hydrogen bond O6-H···O3 1.76 Å | 0.006 |
| 3 | C1-S2-C4-C5 -76°; S2-C4-C5-O6 70°; C4-C5-O6-H14 -175°; C4-C5-O7-H15 43°; C4-C5-S8-H16 86°; hydrogen bond O7-H···O3 1.76 Å | 0.007 |
| 4 | C1-S2-C4-C5 -160°; S2-C4-C5-O6 -176°; C4-C5-O6-H14 -175°; C4-C5-O7-H15 -43°; C4-C5-S8-H16 -62°; hydrogen bond O7-H···O3 1.81 Å | 0.040 |
| 5 | C1-S2-C4-C5 -155°; S2-C4-C5-O6 68°; C4-C5-O6-H14 -48°; C4-C5-O7-H15 -171°; C4-C5-S8-H16 86°; hydrogen bond O6-H···O3 1.82 Å | 0.045 |